## Reaction enthalpies from bond strengths (computed, gas phase, 298.15 K, bond dissociation enthalpies in kcal/mol, from a machine-learned potential, ±0.6 kcal/mol)

NC(=O)c1cnccn1 + ammonia (N) -> hydrazine (NN) + O=Cc1cnccn1: ΔH 53.5 kcal/mol
  broken: N-C in NC(=O)c1cnccn1 104.8, N-H in ammonia (N) 107.2
  formed: N-N in hydrazine (NN) 65.4, C-H in O=Cc1cnccn1 93.1

O=CC(Oc1nc2[nH]cnc2cc1C(F)F)c1cnnnc1 + chlorine (ClCl) -> hydrogen chloride (Cl) + O=CC(Cl)(Oc1nc2[nH]cnc2cc1C(F)F)c1cnnnc1: ΔH -26.2 kcal/mol
  broken: H-C in O=CC(Oc1nc2[nH]cnc2cc1C(F)F)c1cnnnc1 82.0, Cl-Cl in chlorine (ClCl) 57.8
  formed: H-Cl in hydrogen chloride (Cl) 103.0, C-Cl in O=CC(Cl)(Oc1nc2[nH]cnc2cc1C(F)F)c1cnnnc1 63.0